Distorted molecules, calculated positions (Å) and forces (kJ/mol/Å, ±0.9). Atoms in the order of the SMILES, hydrogens last

## C=C[C@@H](S/C=C\C=O)[S@](C)=O

Energy above the relaxed shape: 40.5 kJ/mol

Positions:
C1 0.178 2.783 0.405
C2 -0.013 1.466 0.479
C3 -0.156 0.593 -0.718
S4 1.181 -0.629 -0.910
C5 0.976 -1.546 0.546
C6 1.781 -2.565 0.913
C7 2.914 -2.975 0.102
O8 3.216 -2.388 -1.067
S9 -1.788 -0.254 -0.765
C10 -2.796 1.225 -0.907
O11 -2.032 -0.790 0.598
H12 0.246 3.294 -0.547
H13 0.287 3.380 1.299
H14 -0.081 0.976 1.442
H15 -0.103 1.175 -1.640
H16 0.118 -1.284 1.150
H17 1.574 -3.094 1.833
H18 3.533 -3.800 0.486
H19 -3.829 0.886 -0.873
H20 -2.584 1.889 -0.072
H21 -2.593 1.710 -1.861

Forces:
C1 0.7 2.8 -1.2
C2 0.6 -2.1 -0.5
C3 -3.7 1.6 6.4
S4 6.9 -12.3 8.3
C5 -11.4 21.9 -17.6
C6 57.3 -12.1 -54.2
C7 84.5 225.5 -409.4
O8 -135.9 -247.5 503.1
S9 -3.0 0.3 0.2
C10 1.1 0.0 -1.6
O11 1.4 -0.4 0.2
H12 -0.4 -1.2 1.2
H13 -0.1 -0.2 -0.6
H14 -0.6 0.2 0.9
H15 0.7 1.0 -2.3
H16 -0.6 0.8 0.8
H17 4.5 -2.5 -1.8
H18 -1.4 24.7 -32.6
H19 -0.1 -0.3 -0.2
H20 -0.3 0.0 0.7
H21 0.0 -0.1 0.1

## C=CCC[C@@H](Br)B(O)O

Energy above the relaxed shape: 697.1 kJ/mol

Positions:
C1 1.006 -0.723 -2.209
C2 0.134 0.162 -1.854
C3 -0.866 0.161 -0.931
C4 -0.900 0.919 0.398
C5 0.151 0.658 1.289
Br6 0.334 1.851 2.609
B7 0.372 -0.842 1.603
O8 -0.254 -1.280 2.635
O9 0.783 -1.851 0.714
H10 1.714 -0.631 -2.958
H11 0.420 -1.653 -2.183
H12 0.753 1.376 -1.985
H13 -1.863 0.594 -1.555
H14 -1.212 -0.805 -0.724
H15 -0.749 2.255 0.163
H16 -1.709 0.798 0.734
H17 1.242 0.909 0.691
H18 -0.527 -0.358 3.414
H19 1.283 -1.597 0.069

Forces:
C1 -229.3 -359.3 -84.3
C2 619.4 761.7 -70.2
C3 -681.5 164.8 29.6
C4 932.9 655.4 -794.1
C5 742.4 -125.6 -309.2
Br6 -22.8 189.9 318.7
B7 -7.9 -78.4 -234.4
O8 -243.6 201.8 685.7
O9 -418.3 -94.8 660.3
H10 147.5 41.5 -85.1
H11 125.2 -86.6 24.7
H12 -227.5 -282.5 20.0
H13 215.7 -76.9 155.5
H14 -26.4 -180.4 33.3
H15 -89.2 -365.0 31.4
H16 -1118.3 -141.8 478.4
H17 -269.1 -61.9 84.4
H18 123.9 -393.0 -360.4
H19 427.2 231.2 -584.2